Calculated bonds broken and formed (gas phase, 298.15 K, bond dissociation enthalpies in kcal/mol, machine-learned potential, ±0.5 kcal/mol):

C=C(C)C=CC=CCC#N + Br -> C=C(C)C=CBr + C=CCC#N; broken C-C in C=C(C)C=CC=CCC#N 118.8, Br-H in Br 87.2; formed C-Br in C=C(C)C=CBr 80.4, C-H in C=CCC#N 112.4; ΔH 206.0 - 192.8 = 13.2 kcal/mol

C=CC=CC(=O)O + OO -> C=CC=CO + O=C(O)O; broken C-C in C=CC=CC(=O)O 106.2, O-O in OO 50.1; formed C-O in C=CC=CO 110.0, C-O in O=C(O)O 111.2; ΔH 156.3 - 221.2 = -64.9 kcal/mol

C=CC=CC=CC(=C)C + ClCl -> C=C(C)C=CC=CCl + C=CCl; broken C-C in C=CC=CC=CC(=C)C 117.8, Cl-Cl in ClCl 57.8; formed C-Cl in C=C(C)C=CC=CCl 96.3, C-Cl in C=CCl 94.6; ΔH 175.6 - 190.9 = -15.3 kcal/mol